A relaxed molecule: calculated positions (Å); atoms in the order of the SMILES, hydrogens last

# CC(C)OC(=O)CC=O

Double bonds: C5=O6, C8=O9

atom,x (Å),y (Å),z (Å)
C1,2.012,0.866,-0.026
C2,0.986,0.268,-0.965
C3,1.585,-0.698,-1.959
O4,0.024,-0.503,-0.195
C5,-0.955,0.190,0.393
O6,-1.097,1.385,0.312
C7,-1.870,-0.725,1.166
C8,-2.898,0.039,1.961
O9,-3.189,-0.247,3.096
H10,2.747,1.431,-0.598
H11,2.529,0.075,0.516
H12,1.540,1.539,0.685
H13,0.436,1.059,-1.471
H14,2.093,-1.510,-1.440
H15,2.310,-0.178,-2.583
H16,0.815,-1.122,-2.600
H17,-1.295,-1.376,1.821
H18,-2.390,-1.363,0.446
H19,-3.384,0.875,1.440